Proton affinities of CC(=O)OC(N)C(=O)NCN, computed (gas phase, 298.15 K, ±0.5 kcal/mol):

ion formed: atom, proton affinity (kcal/mol)
CC(=O)OC(N)C(=O)NC[NH3+]: N, 225.7
CC(=O)OC(N)C(=[OH+])NCN: O, 219.0
CC(=O)OC([NH3+])C(=O)NCN: N, 217.8